Computed positions (Å) and forces (kJ/mol/Å, ±0.9), one bond to hydrogen stretched or pressed. Atoms in the order of the SMILES, hydrogens last

molecule	bond	relaxed length (Å)	length (Å)	force on H, away from its neighbour (kJ/mol/Å)	energy above the relaxed shape (kJ/mol)
C=C[C@H](OC/C=C/[S@@](C)=O)c1ccco1	C14–H29	1.075	1.290	-428.0	56.4
O=C(O)[C@H](NOc1ccccc1)C1CC1	C14–H26	1.079	1.187	-269.7	16.1
C=C(C)/C=C\OCC(=C)CC#N	C7–H20	1.093	0.963	599.5	34.3
C=C[C@H]1C[C@@H]1/C=C/C	C8–H18	1.091	1.417	-422.4	93.9
C=C(C)CC[C@H](Cl)COC	C3–H15	1.091	1.202	-250.8	15.2
O[C@@H](CCl)[C@H](O)COC(F)(F)F	O1–H13	0.961	1.154	-492.7	59.1

C=C[C@H](OC/C=C/[S@@](C)=O)c1ccco1

atom	x (Å)	y (Å)	z (Å)	Fx (kJ/mol/Å)	Fy (kJ/mol/Å)	Fz (kJ/mol/Å)
C1	-1.345	3.394	1.146	-0.1	-1.4	-0.4
C2	-1.180	2.074	1.154	1.7	0.7	0.3
C3	0.116	1.404	0.816	-0.3	3.0	-1.8
O4	-0.165	0.410	-0.154	1.5	-2.0	-0.1
C5	1.003	-0.089	-0.773	0.1	2.5	0.4
C6	0.654	-1.190	-1.711	0.8	-1.7	-1.9
C7	-0.576	-1.657	-1.896	0.3	-0.1	0.7
S8	-0.812	-3.027	-2.996	-0.2	0.7	-0.2
C9	-1.865	-2.152	-4.162	-1.9	-0.7	-0.3
O10	0.478	-3.269	-3.683	0.4	-0.5	-0.2
C11	0.738	0.786	2.031	-1.4	-5.8	2.1
C12	0.609	-0.428	2.622	-1.6	2.1	-4.4
C13	1.436	-0.391	3.791	8.8	-4.8	16.0
C14	1.995	0.842	3.816	251.4	191.4	239.7
O15	1.584	1.576	2.746	13.6	7.8	15.0
H16	-2.285	3.844	1.425	-0.4	0.3	0.1
H17	-0.537	4.057	0.867	0.1	0.2	-0.3
H18	-1.985	1.408	1.440	-0.4	0.1	0.3
H19	0.814	2.148	0.414	-0.9	-0.5	0.6
H20	1.708	-0.462	-0.021	-0.1	0.4	-0.5
H21	1.508	0.716	-1.322	-0.4	-0.8	0.7
H22	1.466	-1.639	-2.275	-1.1	0.4	0.8
H23	-1.445	-1.289	-1.368	-0.4	0.0	0.2
H24	-2.127	-2.858	-4.945	0.4	1.0	0.9
H25	-1.302	-1.314	-4.568	0.4	-0.1	0.1
H26	-2.763	-1.810	-3.648	0.8	0.0	-0.4
H27	0.007	-1.244	2.261	1.5	1.2	1.1
H28	1.592	-1.174	4.511	-0.3	0.7	-1.0
H29	2.815	1.429	4.620	-272.1	-194.3	-267.2

O=C(O)[C@H](NOc1ccccc1)C1CC1

atom	x (Å)	y (Å)	z (Å)	Fx (kJ/mol/Å)	Fy (kJ/mol/Å)	Fz (kJ/mol/Å)
O1	0.087	-2.725	-1.413	-2.5	2.9	0.2
C2	-0.671	-1.791	-1.351	3.6	-2.6	1.2
O3	-1.473	-1.424	-2.362	-1.2	0.3	-0.9
C4	-0.850	-0.918	-0.121	2.3	-2.1	0.6
N5	0.430	-0.660	0.525	-0.7	0.8	-0.5
O6	1.263	-0.030	-0.458	0.6	-0.1	-0.6
C7	1.496	1.297	-0.186	0.9	0.8	-0.7
C8	1.084	1.947	0.970	-1.0	-0.6	0.4
C9	1.390	3.298	1.126	0.7	0.4	-0.4
C10	2.094	3.990	0.151	1.3	3.6	0.2
C11	2.499	3.321	-1.002	-0.5	-1.3	-1.1
C12	2.201	1.978	-1.176	-0.4	-1.6	0.5
C13	-1.757	-1.565	0.900	-0.5	-0.3	5.3
C14	-1.593	-3.013	1.278	-33.5	-54.8	244.1
C15	-2.808	-2.566	0.514	-0.3	-0.9	7.3
H16	-1.301	-2.037	-3.089	0.0	-0.1	0.1
H17	-1.266	0.039	-0.432	-0.5	0.8	-0.1
H18	0.894	-1.556	0.651	0.1	-0.6	0.0
H19	0.546	1.404	1.728	-0.4	-0.3	0.2
H20	1.073	3.806	2.025	-0.7	0.3	1.1
H21	2.326	5.037	0.284	-0.7	-2.4	-0.4
H22	3.047	3.846	-1.771	0.5	0.4	0.0
H23	2.505	1.443	-2.065	0.1	0.7	0.7
H24	-2.011	-0.892	1.706	0.0	0.1	-0.8
H25	-0.861	-3.594	0.738	1.8	-4.1	6.4
H26	-1.723	-3.293	2.424	31.3	62.2	-260.6
H27	-2.880	-2.855	-0.523	0.3	-1.6	-1.5
H28	-3.752	-2.514	1.034	-0.2	0.2	-0.8

C=C(C)/C=C\OCC(=C)CC#N

atom	x (Å)	y (Å)	z (Å)	Fx (kJ/mol/Å)	Fy (kJ/mol/Å)	Fz (kJ/mol/Å)
C1	-2.817	1.891	-1.789	-4.5	0.6	-2.4
C2	-1.973	1.404	-0.866	3.8	-1.0	4.1
C3	-2.480	0.597	0.295	-1.0	-0.2	-1.4
C4	-0.544	1.677	-1.009	-1.9	1.0	-3.3
C5	0.470	1.313	-0.213	3.2	-2.1	5.4
O6	0.316	0.612	0.945	-15.4	3.4	-6.8
C7	1.509	-0.013	1.403	-406.1	-394.2	-62.4
C8	1.960	-1.095	0.466	-7.8	-12.2	-3.1
C9	3.221	-1.196	0.051	-3.3	0.8	0.4
C10	0.891	-2.053	-0.001	-1.3	0.4	-0.4
C11	0.188	-2.676	1.123	1.3	0.7	-1.3
N12	-0.352	-3.150	2.029	-0.4	-0.1	0.2
H13	-3.881	1.716	-1.721	0.8	-0.4	0.1
H14	-2.459	2.475	-2.625	1.0	0.7	-0.6
H15	-2.207	1.059	1.242	0.0	-0.1	0.3
H16	-3.564	0.509	0.243	0.5	0.1	0.1
H17	-2.051	-0.404	0.304	0.3	0.5	0.2
H18	-0.254	2.267	-1.870	-0.3	-0.2	0.6
H19	1.491	1.590	-0.456	-0.4	0.5	-1.0
H20	2.209	0.637	1.521	433.0	408.6	70.6
H21	1.249	-0.432	2.374	-5.5	-7.7	-2.3
H22	3.965	-0.474	0.360	2.5	0.2	0.7
H23	3.543	-2.000	-0.596	-0.3	1.9	0.8
H24	1.324	-2.832	-0.625	-0.1	-0.6	-0.1
H25	0.150	-1.515	-0.598	1.7	-0.6	1.4

C=C[C@H]1C[C@@H]1/C=C/C

atom	x (Å)	y (Å)	z (Å)	Fx (kJ/mol/Å)	Fy (kJ/mol/Å)	Fz (kJ/mol/Å)
C1	0.911	-0.635	3.500	1.2	-1.0	-3.2
C2	-0.059	-0.313	2.644	2.6	0.2	0.6
C3	0.004	-0.525	1.191	0.2	-2.2	-1.0
C4	-1.258	-0.866	0.434	-0.7	-2.1	-0.9
C5	-0.643	0.484	0.258	-4.7	5.6	1.4
C6	0.055	0.872	-0.987	5.1	4.5	-1.2
C7	-0.116	0.301	-2.181	16.8	-22.0	-22.6
C8	0.626	0.698	-3.417	170.0	-260.4	-103.2
H9	1.833	-1.088	3.159	-2.0	0.7	0.6
H10	0.807	-0.455	4.559	-0.1	0.3	1.3
H11	-0.972	0.138	3.020	-1.1	0.6	0.2
H12	0.914	-0.978	0.818	0.2	-0.2	0.3
H13	-1.171	-1.578	-0.373	0.3	0.7	0.7
H14	-2.171	-0.934	1.006	0.4	0.2	-0.5
H15	-1.140	1.297	0.776	1.3	-1.5	-1.3
H16	0.767	1.688	-0.897	2.3	-0.7	1.1
H17	-0.839	-0.501	-2.280	-0.2	0.7	-0.7
H18	1.380	-0.387	-3.930	-223.8	325.5	149.8
H19	-0.063	1.007	-4.203	15.6	-26.9	-13.2
H20	1.308	1.524	-3.216	16.7	-22.4	-8.5

C=C(C)CC[C@H](Cl)COC

atom	x (Å)	y (Å)	z (Å)	Fx (kJ/mol/Å)	Fy (kJ/mol/Å)	Fz (kJ/mol/Å)
C1	0.019	2.290	2.202	0.5	-0.5	0.8
C2	-0.712	1.250	1.796	3.5	-12.5	-2.6
C3	-0.775	-0.029	2.580	86.1	-162.5	-119.0
C4	-1.503	1.298	0.518	-2.2	1.3	-2.7
C5	-1.012	0.298	-0.530	1.9	0.8	0.2
C6	0.435	0.504	-0.932	-1.1	-0.8	2.6
Cl7	0.630	2.072	-1.785	0.4	0.4	-0.8
C8	0.951	-0.579	-1.856	-0.4	-0.5	0.3
O9	0.922	-1.794	-1.142	-0.2	1.7	1.1
C10	1.441	-2.856	-1.910	-3.4	-1.4	-0.2
H11	0.585	2.252	3.123	1.5	0.0	0.8
H12	0.067	3.201	1.622	-1.5	0.0	0.5
H13	-1.811	-0.294	2.799	4.5	-8.3	-6.3
H14	-0.234	0.058	3.519	6.0	-6.9	-2.9
H15	-0.303	-0.943	1.959	-98.5	189.8	131.1
H16	-1.465	2.306	0.103	-0.2	-1.4	0.7
H17	-2.551	1.075	0.736	0.7	0.1	-0.2
H18	-1.092	-0.721	-0.150	-0.4	0.1	-0.6
H19	-1.636	0.361	-1.423	-1.0	0.6	-1.1
H20	1.073	0.569	-0.052	-0.4	-0.2	-0.2
H21	0.319	-0.638	-2.751	0.6	-0.6	-0.3
H22	1.972	-0.342	-2.173	0.2	0.0	-0.1
H23	0.857	-3.001	-2.824	1.3	-0.1	0.7
H24	1.383	-3.754	-1.301	0.3	0.8	-0.8
H25	2.483	-2.670	-2.183	1.7	0.0	-1.1

O[C@@H](CCl)[C@H](O)COC(F)(F)F

atom	x (Å)	y (Å)	z (Å)	Fx (kJ/mol/Å)	Fy (kJ/mol/Å)	Fz (kJ/mol/Å)
O1	-1.019	-0.952	1.704	-16.3	-164.7	438.1
C2	0.323	-0.824	1.285	-2.5	-9.4	27.9
C3	1.092	-2.118	1.456	0.3	1.2	-4.4
Cl4	1.110	-2.576	3.184	-1.3	0.6	1.3
C5	0.281	-0.431	-0.181	-2.1	2.1	-2.8
O6	1.623	-0.281	-0.601	-0.9	0.0	1.5
C7	-0.494	0.854	-0.363	1.4	-3.6	1.3
O8	-0.401	1.154	-1.769	-1.1	1.4	-1.6
C9	-1.051	2.256	-2.164	-1.1	-1.0	-2.0
F10	-0.850	2.415	-3.459	-0.2	-0.7	2.2
F11	-0.625	3.354	-1.532	0.7	0.7	0.3
F12	-2.367	2.175	-1.948	1.5	0.2	0.1
H13	-1.007	-1.367	2.781	18.2	173.0	-461.6
H14	0.835	-0.033	1.844	3.0	1.1	-0.9
H15	0.606	-2.927	0.918	0.0	-0.2	1.1
H16	2.121	-2.008	1.133	2.4	-0.5	1.1
H17	-0.217	-1.224	-0.748	-0.8	-1.3	-1.3
H18	1.610	0.083	-1.490	-0.2	-0.2	-0.7
H19	-1.534	0.724	-0.076	-1.0	0.2	0.3
H20	-0.034	1.659	0.208	0.0	0.9	0.2